Reaction enthalpies from bond strengths (computed, isolated molecules, 298.15 K, bond dissociation enthalpies in kJ/mol, ±3 kJ/mol)

c1ccc2cc(OCN3CCCOC3)ccc2c1 + methane (C) → CN1CCCOC1 + COc1ccc2ccccc2c1
Broken: N-C in c1ccc2cc(OCN3CCCOC3)ccc2c1 352.5, C-H in methane (C) 438.0
Formed: N-C in CN1CCCOC1 340.6, C-H in COc1ccc2ccccc2c1 409.6
ΔH = 790.5 - 750.2 = 40.3 kJ/mol

c1ccc2cc3nscc3cc2c1 + hydrogen chloride (Cl) → Clc1c2ccccc2cc2nscc12 + hydrogen ([H][H])
Broken: C-H in c1ccc2cc3nscc3cc2c1 475.6, Cl-H in hydrogen chloride (Cl) 431.1
Formed: C-Cl in Clc1c2ccccc2cc2nscc12 410.2, H-H in hydrogen ([H][H]) 435.4
ΔH = 906.7 - 845.6 = 61.1 kJ/mol